Calculated electron affinities of radicals (gas phase, 298.15 K, ±1.8 kJ/mol):

radical: anion; electron affinity (kJ/mol)
- [C]#CCC(O)CS: [C-]#CCC(O)CS; 331
- C#CCC(O)C[S]: C#CCC(O)C[S-]; 250
- [C]#CCC(O)C[N+](=O)[O-]: [C-]#CCC(O)C[N+](=O)[O-]; 350
- C#CCC([O])C[N+](=O)[O-]: C#CCC([O-])C[N+](=O)[O-]; 285
- [C]#CCC(O)O: [C-]#CCC(O)O; 339
- C#CCC([O])O: C#CCC([O-])O; 257
- [C]#CCC(O)S: [C-]#CCC(O)S; 343
- C#CCC(O)[S]: C#CCC(O)[S-]; 256